# Isomers, calculated (gas phase, 298.15 K, ±0.3 kcal/mol)

## C4H6BNO4

isomer	ΔH relative to the lowest isomer listed (kcal/mol)
O=CCC(=O)/N=C/B(O)O	32.8
O=C(O)/C=C/C=N/B(O)O	8.1
C=C(/C=C/B(O)O)[N+](=O)[O-]	98.6
COc1cc(B(O)O)no1	52.1
N#C[C@@H](CC(=O)O)B(O)O	0.0
O=C/C=N/C(=O)CB(O)O	27.3

## C13H12F3N

isomer	ΔH relative to the lowest isomer listed (kcal/mol)
C=CC/N=C/C=C/c1ccc(C(F)(F)F)cc1	0.0
C=CC/N=C/C=C\c1ccc(C(F)(F)F)cc1	2.9
C=CC/N=C\C=C\c1ccc(C(F)(F)F)cc1	3.3
C=CC/N=C\C=C/c1ccc(C(F)(F)F)cc1	6.2

## C10H10O2S

isomer	ΔH relative to the lowest isomer listed (kcal/mol)
CC(=O)O/C=C\c1cccc(S)c1	0.0
CC(=O)O/C=C/c1cccc(S)c1	0.2